**Electron affinities of radicals (calculated, gas phase, 298.15 K, ±0.5 kcal/mol)**

radical: anion; electron affinity (kcal/mol)
- [CH2]C(=O)c1cocc1C=O: [CH2-]C(=O)c1cocc1C=O; 54.9
- [CH2]C(=O)c1cocc1Cl: [CH2-]C(=O)c1cocc1Cl; 50.4
- CC(=O)c1cocc1[S]: CC(=O)c1cocc1[S-]; 59.5
- [CH2]C(=O)c1cocc1S(C)(=O)=O: [CH2-]C(=O)c1cocc1S(C)(=O)=O; 59.8
- [CH2]S(=O)(=O)c1cocc1C(C)=O: [CH2-]S(=O)(=O)c1cocc1C(C)=O; 62.3
- CC(C)(C)c1cocc1C([O])=O: CC(C)(C)c1cocc1C(=O)[O-]; 84.9
- CC(C)(C)c1cocc1C[NH]: CC(C)(C)c1cocc1C[NH-]; 26.3